**Geometry (calculated, isolated molecules, Å, at the energy minimum)**

49
C16H29F2NS
H 1.3157 -3.1890 2.0517
C 0.6037 0.7793 -1.6414
H -0.2907 1.8258 -3.2583
F 2.9860 0.6027 -1.7506
H -2.0572 0.2834 -2.1517
H -2.1766 0.5531 2.5076
H -1.8234 -0.9559 -0.2265
S -0.9761 -1.8860 -0.7056
C -1.9218 1.3485 -1.9659
C 0.3248 -2.7592 2.1812
C -0.4656 1.7423 -2.1825
H -0.1920 1.1746 1.7241
H 0.0791 -2.7930 3.2424
H -3.1768 2.6748 3.2272
H -2.3496 2.8136 -0.4749
C 0.4549 -1.1196 0.1681
H 2.9156 -1.7135 1.5467
H -3.5394 1.5132 -0.5728
H -3.6262 0.8761 1.5773
H 1.5156 0.7079 0.2874
C 1.7406 -1.8441 -0.2702
H 3.8457 -1.9889 0.0801
C 1.7025 -3.3078 -0.6387
C 1.9651 -2.2756 -1.6974
H 0.9937 -0.7157 2.2148
H -0.7262 -0.9195 1.9474
N -1.8581 1.0013 0.5083
H 1.9832 1.7164 -3.0465
H 2.5273 -3.9126 -0.2893
C 0.2515 -1.3220 1.6850
H 0.7509 -3.8159 -0.6683
C 1.9282 1.4191 -1.9990
C -2.4684 1.7252 -0.5991
C 2.9921 -1.4507 0.4913
C -2.6233 2.6435 2.2893
C -0.4311 1.2919 0.6685
H 1.1755 -2.1238 -2.4176
H 2.9660 -2.1666 -2.0876
H 3.2162 -0.3894 0.4157
H -0.3025 2.7428 -1.7738
H -3.1062 3.3302 1.5962
H -0.3878 -3.3860 1.6478
H -0.2120 2.3413 0.4284
H -2.5277 1.8827 -2.7009
H -1.6156 3.0093 2.4846
C 0.5487 0.4159 -0.1327
H 0.5405 -0.1378 -2.2253
C -2.6030 1.2148 1.7513
F 2.1342 2.5431 -1.2460
SMILES: CCN1CCC[C@@H](C(F)F)[C@H]([C@](S)(CC)C2(C)CC2)C1

34
C9H13ClN2O7S2
H -2.1639 -1.5253 -0.2203
C -0.6605 0.6018 2.1033
C 3.8939 1.6470 -0.1148
C 1.0908 -0.2540 1.4480
C 2.9189 -0.6620 -1.4290
H 0.8478 -0.8226 -0.8511
H -3.7036 -3.4479 0.2615
S -2.3210 1.1211 2.1847
H -4.3838 -2.3705 -0.9653
O 2.0950 -0.8176 0.8120
N -0.1591 -0.2193 1.1207
C -4.0951 -2.4481 0.0804
O 1.4153 0.3998 2.5520
H 3.9108 2.7331 -0.1756
H 1.8113 -2.2960 -0.5869
N 0.2035 1.0106 2.9947
C -1.7362 1.1241 -0.6221
O -0.9534 2.1600 -0.3500
H 2.7541 -0.9654 -2.4634
S 2.9583 1.1244 -1.5140
H -4.9785 -2.3033 0.6985
C -3.0416 -1.4232 0.4128
H 3.4097 1.3207 0.8002
H 3.9083 -0.9993 -1.1225
H -0.1875 2.1218 -0.9493
H -2.7364 -1.4879 1.4591
Cl -3.9658 2.3531 0.1786
O 3.6883 1.4722 -2.6933
O -3.6450 -0.1381 0.1908
O 1.6085 1.5937 -1.3406
H 4.9020 1.2508 -0.1989
C -2.8716 0.9631 0.4171
O -1.6329 0.3918 -1.5654
C 1.8192 -1.2088 -0.5523
SMILES: CCO[C@@](Cl)(Sc1noc(OCCS(C)(=O)=O)n1)C(=O)O

52
C18H28N4S2
C 0.1270 3.3167 2.8332
H -0.5086 4.1628 3.0948
C 3.1247 4.0692 1.3641
H 1.6349 -1.6792 -1.1944
C -3.9375 -3.2391 -1.5514
H 3.4049 4.9163 3.3488
S 1.6835 3.4111 3.7536
H -0.6194 -1.2198 -2.9784
H 0.2238 -0.0295 -2.0007
H -1.2905 -1.1110 1.2323
H 4.0493 -0.2735 -0.0464
C 3.7151 1.7342 0.6263
C -0.5434 -0.8969 0.4640
H 2.7968 4.7534 0.5775
H -0.8440 1.0803 1.0679
S -4.7487 -1.6265 -1.4620
H 4.7634 1.9946 0.6545
H -4.5323 -3.7876 -2.2821
N 2.0415 0.0682 0.2162
H 0.2157 -3.5755 -2.9173
H -2.0068 0.4936 -1.2606
H -3.3698 -1.1643 0.4417
N -0.2064 0.5159 0.5390
C 1.1061 0.9511 0.5642
C 2.5773 4.5911 2.7212
C -2.4693 -3.2263 -1.9717
H 0.3466 -1.4760 0.6972
H -0.3549 2.4073 3.1951
H 1.9393 5.4613 2.5698
H 0.2830 -3.5292 0.1290
H -4.0427 -3.7528 -0.5935
C 0.6947 -3.3331 -1.9638
H 4.2124 4.1214 1.3807
C -1.5149 -2.7962 -0.8426
N 1.0711 -1.9279 -2.0002
H -3.9977 0.2767 -0.3474
C -3.5098 -0.6799 -0.5287
H -2.0399 -2.9664 0.1050
H 0.6158 4.2594 0.9679
N -2.2783 -0.4796 -1.2530
C -0.2500 -3.6684 -0.8145
C -1.1247 -1.3043 -0.9051
C 0.3341 3.2642 1.3150
H 1.5994 -3.9375 -1.8998
H -0.5446 -4.7198 -0.8549
C 3.3179 0.4692 0.2463
C 2.7337 2.6685 0.9691
C -0.0993 -1.0723 -2.0293
H -0.6173 3.0456 0.8257
H -2.3476 -2.5976 -2.8533
H -2.2140 -4.2482 -2.2655
C 1.4003 2.2867 0.9165
SMILES: c1cc2c(c(NC[C@@]34CNCC[C@@H]3CCSCN4)n1)CCSCC2